Bond strengths of CSCP(=O)(O)O (computed, gas phase, 298.15 K, ±1.8 kJ/mol)

{"bond": "C-S", "radicals_formed": "methyl radical ([CH3]) + O=P(O)(O)C[S]", "bond_dissociation_enthalpy_kj_per_mol": 318.4}
{"bond": "C-S", "radicals_formed": "C[S] + [CH2]P(=O)(O)O", "bond_dissociation_enthalpy_kj_per_mol": 308.3}
{"bond": "C-P", "radicals_formed": "[CH2]SC + O=[P](O)O", "bond_dissociation_enthalpy_kj_per_mol": 355.2}
{"bond": "O-P", "radicals_formed": "CSC[P](=O)O + hydroxyl radical ([OH])", "bond_dissociation_enthalpy_kj_per_mol": 508.2}
{"bond": "C-H", "radicals_formed": "[CH2]SCP(=O)(O)O + hydrogen atom ([H])", "bond_dissociation_enthalpy_kj_per_mol": 399.3}
{"bond": "C-H", "radicals_formed": "CS[CH]P(=O)(O)O + hydrogen atom ([H])", "bond_dissociation_enthalpy_kj_per_mol": 380.0}
{"bond": "O-H", "radicals_formed": "CSCP([O])(=O)O + hydrogen atom ([H])", "bond_dissociation_enthalpy_kj_per_mol": 449.6}